Effects of one substituent (calculated, isolated molecules)

Length of the C-C bond:

{"substituent": "trifluoromethoxy", "molecule": "C[N+](C)([O-])CCOC(F)(F)F", "length_of_the_c_c_bond_angstrom": 1.503}
{"substituent": "formyl", "molecule": "C[N+](C)([O-])CCC=O", "length_of_the_c_c_bond_angstrom": 1.512}
{"substituent": "ethyl", "molecule": "CCCC[N+](C)(C)[O-]", "length_of_the_c_c_bond_angstrom": 1.512}
{"substituent": "acetamido", "molecule": "CC(=O)NCC[N+](C)(C)[O-]", "length_of_the_c_c_bond_angstrom": 1.514}
{"substituent": "isopropenyl", "molecule": "C=C(C)CC[N+](C)(C)[O-]", "length_of_the_c_c_bond_angstrom": 1.519}

{"substituent": "aminomethyl", "molecule": "CN(CCN)C(=O)CCc1ccccc1", "length_of_the_c_c_bond_angstrom": 1.516}
{"substituent": "ethynyl", "molecule": "C#CCN(C)C(=O)CCc1ccccc1", "length_of_the_c_c_bond_angstrom": 1.517}
{"substituent": "mercapto", "molecule": "CN(CS)C(=O)CCc1ccccc1", "length_of_the_c_c_bond_angstrom": 1.519}
{"substituent": "carbamoyl", "molecule": "CN(CC(N)=O)C(=O)CCc1ccccc1", "length_of_the_c_c_bond_angstrom": 1.519}
{"substituent": "tert-butyl", "molecule": "CN(CC(C)(C)C)C(=O)CCc1ccccc1", "length_of_the_c_c_bond_angstrom": 1.520}

Length of the C=O bond:

{"substituent": "trifluoromethyl", "molecule": "COCNC(=O)CC(F)(F)F", "length_of_the_c_o_bond_angstrom": 1.214}
{"substituent": "H", "molecule": "COCNC(C)=O", "length_of_the_c_o_bond_angstrom": 1.216}
{"substituent": "acetoxy", "molecule": "COCNC(=O)COC(C)=O", "length_of_the_c_o_bond_angstrom": 1.217}
{"substituent": "fluoro", "molecule": "COCNC(=O)CF", "length_of_the_c_o_bond_angstrom": 1.217}
{"substituent": "methylthio", "molecule": "COCNC(=O)CSC", "length_of_the_c_o_bond_angstrom": 1.218}